Calculated enthalpies of isomers (isolated molecules, 298.15 K)

**C16H22N4O3S (±1.4 kJ/mol)**

isomer	enthalpy above the lowest of these (kJ/mol)
CN[C@]12CC[C@](OC)([N+](=O)[O-])[C@H]1C[C@@H](/C=N/c1ccccn1)CS2	0
CN[C@]12CC[C@](OC)([N+](=O)[O-])[C@@H]1C[C@@H](/C=N/c1ccccn1)CS2	8
CN[C@]12CC[C@](OC)([N+](=O)[O-])[C@H]1C[C@@H](/C=N\c1ccccn1)CS2	10
CN[C@]12CC[C@](OC)([N+](=O)[O-])[C@@H]1C[C@H](/C=N\c1ccccn1)CS2	10

**C8H4N6 (±3 kJ/mol)**

isomer	enthalpy above the lowest of these (kJ/mol)
c1ncc2cnc3cnnnc3c2n1	0
c1nnc2cc3cnncc3nc2n1	39
c1cc2cc3nncnc3nc2nn1	55

**C5H7F3Si (±1.7 kJ/mol)**

isomer	enthalpy above the lowest of these (kJ/mol)
C#CC[SiH2]CC(F)(F)F	0
FC(F)(F)[C@H]1C=C([SiH3])C1	17

**C6H8F3NO2 (±0.9 kJ/mol)**

isomer	enthalpy above the lowest of these (kJ/mol)
COC[C@H]1C(=O)N[C@@H]1C(F)(F)F	0
COC[C@H]1C(=O)N[C@H]1C(F)(F)F	13

**C12H17ClN2O (±3 kJ/mol)**

isomer	enthalpy above the lowest of these (kJ/mol)
CC(C)[C@H](N)C(=O)NCc1ccc(Cl)cc1	0
CO/C(Cc1ccc(Cl)cc1)=N/CN(C)C	159

**C10H19ClSi (±0.9 kJ/mol)**

isomer	enthalpy above the lowest of these (kJ/mol)
C=C[C@H](Cl)C[C@H](C=C)[Si](C)(C)C	0
C=C[C@H](Cl)C[C@@H](C=C)[Si](C)(C)C	1